Calculated effects of one substituent (gas phase, 298.15 K, machine-learned potential, ±2 kJ/mol):

Bond dissociation enthalpy

substituent	molecule	product	bond dissociation enthalpy (kJ/mol)
carbamoyl	CC(=O)Nc1cscc1C(N)=O	CC(=O)Nc1cs[c]c1C(N)=O + [H]	487.3
isopropyl	CC(=O)Nc1cscc1C(C)C	CC(=O)Nc1cs[c]c1C(C)C + [H]	490.8
acetamido	CC(=O)Nc1cscc1NC(C)=O	CC(=O)Nc1[c]scc1NC(C)=O + [H]	495.1
trifluoromethyl	CC(=O)Nc1cscc1C(F)(F)F	CC(=O)Nc1cs[c]c1C(F)(F)F + [H]	498.0
nitro	CC(=O)Nc1cscc1[N+](=O)[O-]	CC(=O)Nc1cs[c]c1[N+](=O)[O-] + [H]	503.9

Proton affinity

substituent	molecule	product	proton affinity (kJ/mol)
nitro	C=Cc1cc([N+](=O)[O-])no1	C=Cc1cc([N+](=O)[O-])[nH+]o1	809.5
ethynyl	C#Cc1cc(C=C)on1	C#Cc1cc(C=C)o[nH+]1	871.4
methoxycarbonyl	C=Cc1cc(C(=O)OC)no1	C=Cc1cc(C(=O)OC)[nH+]o1	871.5
ethyl	C=Cc1cc(CC)no1	C=Cc1cc(CC)[nH+]o1	897.0
hydroxymethyl	C=Cc1cc(CO)no1	C=Cc1cc(CO)[nH+]o1	898.4

substituent	molecule	product	proton affinity (kJ/mol)
chloro	Clc1cccnc1Br	Clc1ccc[nH+]c1Br	891.2
carbamoyl	NC(=O)c1cccnc1Br	NC(=O)c1ccc[nH+]c1Br	896.0
methoxycarbonyl	COC(=O)c1cccnc1Br	COC(=O)c1ccc[nH+]c1Br	908.8
phenyl	Brc1ncccc1-c1ccccc1	Brc1[nH+]cccc1-c1ccccc1	925.1
aminomethyl	NCc1cccnc1Br	NCc1ccc[nH+]c1Br	927.7